Calculated conformers (gas phase, atoms numbered as in the SMILES, hydrogens last, from a machine-learned potential, ±0.4 kJ/mol)

**C=C/C=C\[C@@H](C=O)OC(C)=O**

conformer: shape | energy above the lowest (kJ/mol)
1: C1-C2-C3-C4 -178°; C3-C4-C5-C6 92°; C4-C5-C6-O7 112°; C4-C5-O8-C9 169°; C5-O8-C9-C10 174° | 0.00
2: C1-C2-C3-C4 -180°; C3-C4-C5-C6 -67°; C4-C5-C6-O7 113°; C4-C5-O8-C9 167°; C5-O8-C9-C10 175° | 3.91
3: C1-C2-C3-C4 -180°; C3-C4-C5-C6 157°; C4-C5-C6-O7 145°; C4-C5-O8-C9 -64°; C5-O8-C9-C10 -176° | 10.03
4: C1-C2-C3-C4 -177°; C3-C4-C5-C6 105°; C4-C5-C6-O7 144°; C4-C5-O8-C9 -68°; C5-O8-C9-C10 -174° | 10.48

**N#CN(C(=O)O)c1ccc([N+](=O)[O-])cc1**

1: C2-N3-C4-O5 175°; N3-C4-O6-H16 179°; C2-N3-C7-C8 149°; C9-C10-N11-O12 179° | 0.00
2: C2-N3-C4-O5 6°; N3-C4-O6-H16 179°; C2-N3-C7-C8 41°; C9-C10-N11-O12 -179° | 7.94
3: C2-N3-C4-O5 175°; N3-C4-O6-H16 1°; C2-N3-C7-C8 146°; C9-C10-N11-O12 -1° | 15.02
4: C2-N3-C4-O5 11°; N3-C4-O6-H16 5°; C2-N3-C7-C8 45°; C9-C10-N11-O12 -1° | 30.44

**C=Cc1ccc(CCc2cnncn2)cc1**

1: C1-C2-C3-C4 176°; C5-C6-C7-C8 97°; C6-C7-C8-C9 -62°; C7-C8-C9-C10 99° | 0.00
2: C1-C2-C3-C4 173°; C5-C6-C7-C8 -99°; C6-C7-C8-C9 60°; C7-C8-C9-C10 -97° | 0.14
3: C1-C2-C3-C4 -8°; C5-C6-C7-C8 96°; C6-C7-C8-C9 -61°; C7-C8-C9-C10 99° | 0.14